Bond lengths and angles, computed (isolated molecules, atoms numbered as in the SMILES, hydrogens last)

CO[SiH2]CC(=O)O:

bond	length (Å)
C1-O2	1.422
O2-Si3	1.627
Si3-C4	1.885
C4-C5	1.489
C5=O6	1.205
C5-O7	1.351
C1-H8	1.086
C1-H9	1.090
C1-H10	1.093
Si3-H11	1.468
Si3-H12	1.479
C4-H13	1.088
C4-H14	1.090
O7-H15	0.965

angle	value (degrees)
C1-O2-Si3	122.6
O2-Si3-C4	111.1
Si3-C4-C5	111.5
C4-C5-O6	125.7
C4-C5-O7	112.0
O6-C5-O7	122.3

CO[SiH2]C[C@H]1CO1:

bond	length (Å)
C1-O2	1.420
O2-Si3	1.629
Si3-C4	1.875
C4-C5	1.501
C5-C6	1.461
C6-O7	1.433
O7-C5	1.434
C1-H8	1.092
C1-H9	1.088
C1-H10	1.087
Si3-H11	1.484
Si3-H12	1.472
C4-H13	1.092
C4-H14	1.096
C5-H15	1.086
C6-H16	1.082
C6-H17	1.083

angle	value (degrees)
C1-O2-Si3	123.8
O2-Si3-C4	114.3
Si3-C4-C5	114.1
C4-C5-C6	122.8
C4-C5-O7	116.3
C6-C5-O7	59.3
C5-C6-O7	59.4
C6-O7-C5	61.3

CO[SiH2]CCc1ccccc1:

bond	length (Å)
C1-O2	1.416
O2-Si3	1.642
Si3-C4	1.861
C4-C5	1.539
C5-C6	1.505
C6:C7	1.394
C7:C8	1.391
C8:C9	1.390
C9:C10	1.392
C10:C11	1.390
C11:C6	1.396
C1-H12	1.092
C1-H13	1.092
C1-H14	1.087
Si3-H15	1.482
Si3-H16	1.480
C4-H17	1.094
C4-H18	1.093
C5-H19	1.090
C5-H20	1.092
C7-H21	1.083
C8-H22	1.081
C9-H23	1.081
C10-H24	1.081
C11-H25	1.083

angle	value (degrees)
C1-O2-Si3	121.1
O2-Si3-C4	106.5
Si3-C4-C5	114.5
C4-C5-C6	112.4
C5-C6-C7	120.9
C5-C6-C11	120.5
C7-C6-C11	118.6
C6-C7-C8	120.8
C7-C8-C9	120.1
C8-C9-C10	119.6
C9-C10-C11	120.1
C10-C11-C6	120.9